Conformers (calculated, isolated molecules, atoms numbered as in the SMILES, hydrogens last, ±0.1 kcal/mol)

**NC(=O)NN[C@@H]1CCC[C@@H]1/N=N/c1ccccc1**

conformer  shape                                                                                          energy above the lowest (kcal/mol)
1          H19-N1-C2-O3 -18°; N1-C2-N4-N5 13°; C2-N4-N5-C6 93°; N4-N5-C6-C7 174°; C9-C10-N11-N12 148°     0.00
2          H19-N1-C2-O3 -19°; N1-C2-N4-N5 9°; C2-N4-N5-C6 -139°; N4-N5-C6-C7 -175°; C9-C10-N11-N12 124°   1.97
3          H19-N1-C2-O3 168°; N1-C2-N4-N5 25°; C2-N4-N5-C6 102°; N4-N5-C6-C7 -66°; C9-C10-N11-N12 132°    2.46
4          H19-N1-C2-O3 150°; N1-C2-N4-N5 -170°; C2-N4-N5-C6 -90°; N4-N5-C6-C7 -77°; C9-C10-N11-N12 115°  2.66

**C[S@@](=O)[C@@H](Cl)Cc1ccc(C(F)(F)F)cc1**

conformer  shape                                                                     energy above the lowest (kcal/mol)
1          C1-S2-C4-Cl5 72°; S2-C4-C6-C7 -60°; C4-C6-C7-C8 88°; C9-C10-C11-F12 81°   0.00
2          C1-S2-C4-Cl5 73°; S2-C4-C6-C7 -60°; C4-C6-C7-C8 -91°; C9-C10-C11-F12 45°  0.01
3          C1-S2-C4-Cl5 72°; S2-C4-C6-C7 -59°; C4-C6-C7-C8 91°; C9-C10-C11-F12 -89°  0.02
4          C1-S2-C4-Cl5 68°; S2-C4-C6-C7 170°; C4-C6-C7-C8 98°; C9-C10-C11-F12 29°   0.41
5          C1-S2-C4-Cl5 148°; S2-C4-C6-C7 75°; C4-C6-C7-C8 74°; C9-C10-C11-F12 33°   2.51

**C[S@@](=O)[C@H](Cl)Cc1ccc(C(F)(F)F)cc1**

conformer  shape                                                                       energy above the lowest (kcal/mol)
1          C1-S2-C4-Cl5 69°; S2-C4-C6-C7 -159°; C4-C6-C7-C8 84°; C9-C10-C11-F12 165°   0.00
2          C1-S2-C4-Cl5 -48°; S2-C4-C6-C7 -60°; C4-C6-C7-C8 98°; C9-C10-C11-F12 152°   0.36
3          C1-S2-C4-Cl5 -52°; S2-C4-C6-C7 -172°; C4-C6-C7-C8 80°; C9-C10-C11-F12 152°  1.19
4          C1-S2-C4-Cl5 49°; S2-C4-C6-C7 67°; C4-C6-C7-C8 81°; C9-C10-C11-F12 30°      1.59

**OC[C@@H](O)CC1CCC1**

conformer  shape                                                                                                                   energy above the lowest (kcal/mol)
1          H10-O1-C2-C3 -50°; O1-C2-C3-O4 59°; C2-C3-O4-H14 -163°; C2-C3-C5-C6 179°; C3-C5-C6-C7 -66°                              0.00
2          H10-O1-C2-C3 52°; O1-C2-C3-O4 -62°; C2-C3-O4-H14 165°; C2-C3-C5-C6 68°; C3-C5-C6-C7 65°                                 0.56
3          H10-O1-C2-C3 54°; O1-C2-C3-O4 -64°; C2-C3-O4-H14 167°; C2-C3-C5-C6 67°; C3-C5-C6-C7 178°                                0.62
4          H10-O1-C2-C3 -42°; O1-C2-C3-O4 53°; C2-C3-O4-H14 79°; C2-C3-C5-C6 64°; C3-C5-C6-C7 63°; hydrogen bond O1-H···O4 2.22 Å  0.74
5          H10-O1-C2-C3 45°; O1-C2-C3-O4 -57°; C2-C3-O4-H14 -73°; C2-C3-C5-C6 177°; C3-C5-C6-C7 -171°                              0.80